A distorted molecule: calculated forces (kcal/mol/Å, ±0.2) and positions (Å); atoms in the order of the SMILES, hydrogens last

# C=C/C=C(/CN)C(=O)COC

Energy above the relaxed shape: 121.7 kcal/mol

atom Fx Fy Fz x y z
C1 -97.7 35.4 46.2 0.648 3.453 2.004
C2 -194.0 52.1 62.6 0.787 2.468 1.145
C3 -12.2 76.4 122.4 -0.407 1.798 0.639
C4 -2.5 -163.4 -150.7 -0.390 0.693 0.045
C5 55.3 -44.7 201.1 -1.668 -0.043 -0.489
N6 39.9 16.3 -97.8 -1.834 -0.103 -1.791
C7 22.4 34.4 4.2 0.858 0.105 -0.637
O8 22.1 31.7 -14.3 1.741 0.846 -0.978
C9 -171.3 89.9 -156.2 1.136 -1.349 -0.835
O10 -91.5 -189.9 260.7 0.750 -1.858 0.209
C11 -12.2 79.8 -85.1 0.820 -3.468 0.275
H12 42.7 11.6 8.4 1.332 4.146 2.365
H13 49.4 -25.4 -33.2 -0.410 3.773 2.478
H14 193.8 -49.4 -83.9 1.622 2.287 0.813
H15 17.7 19.4 -26.8 -1.345 1.926 1.260
H16 -4.0 34.4 -30.0 -1.576 -1.096 0.033
H17 -39.2 16.8 6.5 -2.385 0.415 0.142
H18 -2.4 17.6 -19.2 -1.788 0.813 -2.166
H19 -48.4 -26.2 -19.3 -2.654 -0.525 -2.054
H20 182.4 -23.8 -63.8 2.020 -1.653 -0.925
H21 41.3 7.8 3.1 0.357 -1.644 -1.677
H22 8.7 1.2 20.7 0.203 -3.730 -0.632
H23 -11.1 0.2 26.4 1.850 -3.750 -0.024
H24 10.9 -2.2 18.1 0.295 -3.782 1.147